## Effects of one substituent, computed (isolated molecules, 298.15 K, from a machine-learned potential, ±0.6 kcal/mol)

### Bond dissociation enthalpy

| substituent | molecule | product | bond dissociation enthalpy (kcal/mol) |
| --- | --- | --- | --- |
| methoxy | COc1ccc2nc([N+](=O)[O-])[nH]c2c1 | COc1[c]c2[nH]c([N+](=O)[O-])nc2cc1 + [H] | 114.5 |
| methylthio | CSc1ccc2nc([N+](=O)[O-])[nH]c2c1 | CSc1[c]c2[nH]c([N+](=O)[O-])nc2cc1 + [H] | 112.8 |
| hydroxymethyl | O=[N+]([O-])c1nc2ccc(CO)cc2[nH]1 | O=[N+]([O-])c1nc2ccc(CO)[c]c2[nH]1 + [H] | 115.3 |
| fluoro | O=[N+]([O-])c1nc2ccc(F)cc2[nH]1 | O=[N+]([O-])c1nc2ccc(F)[c]c2[nH]1 + [H] | 117.0 |
| nitro | O=[N+]([O-])c1ccc2nc([N+](=O)[O-])[nH]c2c1 | O=[N+]([O-])c1[c]c2[nH]c([N+](=O)[O-])nc2cc1 + [H] | 117.0 |
| vinyl | C=Cc1ccc2nc([N+](=O)[O-])[nH]c2c1 | C=Cc1[c]c2[nH]c([N+](=O)[O-])nc2cc1 + [H] | 114.2 |
| carboxy | O=C(O)c1ccc2nc([N+](=O)[O-])[nH]c2c1 | O=C(O)c1[c]c2[nH]c([N+](=O)[O-])nc2cc1 + [H] | 115.5 |
| chloro | O=[N+]([O-])c1nc2ccc(Cl)cc2[nH]1 | O=[N+]([O-])c1nc2ccc(Cl)[c]c2[nH]1 + [H] | 116.1 |

### Deprotonation enthalpy

| substituent | molecule | product | deprotonation enthalpy (kcal/mol) |
| --- | --- | --- | --- |
| nitro | CC(CO)C[N+](=O)[O-] | CC([CH-][N+](=O)[O-])CO | 346.3 |
| methoxycarbonyl | COC(=O)CC(C)CO | COC(=O)[CH-]C(C)CO | 361.2 |
| formyl | CC(CO)CC=O | CC([CH-]C=O)CO | 351.0 |
| methylsulfonyl | CC(CO)CS(C)(=O)=O | CC([CH-]S(C)(=O)=O)CO | 361.2 |
| carbamoyl | CC(CO)CC(N)=O | CC([CH-]C(N)=O)CO | 364.0 |
| carboxy | CC(CO)CC(=O)O | CC([CH-]C(=O)O)CO | 364.5 |
| cyano | CC(CO)CC#N | CC([CH-]C#N)CO | 369.0 |
| acetyl | CC(=O)CC(C)CO | CC(=O)[CH-]C(C)CO | 354.1 |

### Hydrolysis of the C(=O)-O bond with O

| substituent | molecule | product | reaction enthalpy (kcal/mol) |
| --- | --- | --- | --- |
| aminomethyl | CC(=O)OC(CN)Cc1ccc(N)cc1 | CC(=O)O + NCC(O)Cc1ccc(N)cc1 | 2.3 |
| methylthio | CSC(Cc1ccc(N)cc1)OC(C)=O | CC(=O)O + CSC(O)Cc1ccc(N)cc1 | 1.7 |
| propynyl | CC#CC(Cc1ccc(N)cc1)OC(C)=O | CC#CC(O)Cc1ccc(N)cc1 + CC(=O)O | 2.4 |
| H | CC(=O)OCCc1ccc(N)cc1 | CC(=O)O + Nc1ccc(CCO)cc1 | 3.5 |
| cyanomethyl | CC(=O)OC(CC#N)Cc1ccc(N)cc1 | CC(=O)O + N#CCC(O)Cc1ccc(N)cc1 | 3.1 |
| ethynyl | C#CC(Cc1ccc(N)cc1)OC(C)=O | C#CC(O)Cc1ccc(N)cc1 + CC(=O)O | 2.3 |